Geometry (computed, isolated molecules, Å, at the energy minimum)

16
C6H9F
C 0.510 -0.296 -0.277
H -0.934 2.189 0.145
H 0.120 -1.234 1.538
C 2.368 -1.032 -1.758
C -1.349 0.389 1.278
H -2.603 2.040 0.684
C -0.180 -0.446 0.858
H 2.130 -0.270 -2.482
H 3.192 -1.702 -1.941
C -1.749 1.483 0.303
H -2.026 1.067 -0.665
C 1.639 -1.129 -0.648
H -2.198 -0.277 1.455
H 0.255 0.475 -0.992
H -1.121 0.829 2.253
F 1.947 -2.085 0.251
SMILES: C=C(F)/C=C/CC

16
C6H9F
H -0.622 1.920 -1.544
H -2.810 1.589 -0.445
C 1.209 -0.136 0.311
H 2.548 -2.428 0.896
C -1.892 1.418 0.115
C -0.730 1.103 -0.828
H 2.137 -0.019 0.855
F -0.370 -1.744 -0.446
C 0.560 0.972 -0.078
H -2.058 0.589 0.801
H -0.949 0.203 -1.393
C 1.580 -2.581 0.448
H 1.017 1.911 0.216
H -1.686 2.310 0.707
H 1.225 -3.584 0.274
C 0.839 -1.526 0.112
SMILES: C=C(F)/C=C\CC

19
C7H9ClO2
O -2.367 0.725 -1.735
C -0.685 1.587 -0.291
C 0.820 -0.245 0.554
C -1.641 0.514 -0.793
H -0.040 -2.237 0.507
C 2.227 -0.776 0.613
H 1.093 0.899 -1.238
C -1.554 -0.817 -0.088
Cl -1.252 2.103 1.336
H -0.771 2.458 -0.931
O 3.178 -0.252 0.087
H 1.391 1.816 0.227
H 0.506 -0.084 1.592
H -1.914 -0.688 0.934
C 0.741 1.063 -0.216
H 2.348 -1.720 1.177
H 0.230 -1.522 -1.076
H -2.207 -1.519 -0.602
C -0.103 -1.306 -0.057
SMILES: O=C[C@@H]1CCC(=O)[C@@H](Cl)C1

19
C7H9ClO2
C -0.033 0.732 -0.919
C -0.988 -0.464 -0.931
C -0.680 -1.487 0.154
H -0.892 1.805 0.726
O 2.367 0.819 -1.070
O -1.139 -1.179 2.463
H 1.301 -0.216 -2.423
C 0.473 0.338 1.529
H -0.444 1.468 -1.620
H 0.809 2.167 0.443
C -0.489 -0.818 1.510
H -2.003 -0.101 -0.751
H 0.469 0.773 2.526
H 1.476 -0.031 1.309
H -0.989 -0.957 -1.904
H -1.463 -2.234 0.242
Cl 0.827 -2.383 -0.238
C 1.324 0.403 -1.508
C 0.073 1.366 0.463
SMILES: O=C[C@@H]1CCC(=O)[C@H](Cl)C1

40
C12H23NO3Si
N -0.109 1.852 -0.617
H -1.803 2.276 -1.822
H 0.155 -3.160 2.249
H -0.373 3.293 -2.115
C 1.340 1.105 -2.519
H 1.074 -1.204 -0.713
H 2.583 2.448 -1.374
H -3.023 -0.347 2.056
C -0.036 -0.046 0.831
Si -1.200 -1.572 0.899
H 1.776 -0.710 3.373
H 0.572 -3.277 0.543
H 2.324 1.259 0.566
C 0.366 0.725 -1.414
H 1.490 0.232 -3.157
C 0.572 0.094 2.198
C 2.681 1.525 -1.955
H -2.732 -2.630 -0.684
C -0.946 2.781 -1.346
H -1.862 0.959 0.137
H -2.657 -0.905 -1.030
O 1.472 -0.884 2.473
H -1.331 3.533 -0.659
H -3.156 -2.087 2.315
H -0.493 0.204 -1.870
C -2.451 -1.256 2.246
H -1.967 -1.145 3.217
H 0.920 1.894 -3.145
C 0.991 -0.180 -0.342
O 3.203 0.497 -1.134
H -1.351 -1.972 -1.553
C -2.061 -1.772 -0.749
C -0.255 -3.143 1.241
H 2.912 -0.415 0.631
H -0.926 -3.997 1.128
C 2.398 0.314 0.013
H -0.938 1.889 1.327
O 0.280 0.916 3.030
H 3.408 1.685 -2.749
C -0.845 1.221 0.474
SMILES: CN1C[C@@](C(=O)O)([Si](C)(C)C)[C@@H]2COCC[C@@H]21

40
C12H23NO3Si
C 0.664 0.323 -2.453
H 2.409 2.808 2.682
H 1.412 -3.300 -0.912
H 1.974 -2.652 -2.453
H -3.456 2.061 0.598
Si 0.180 -1.242 -1.549
H 0.978 0.052 -3.464
C -1.778 0.066 0.018
H -2.693 -0.488 0.220
H 1.493 0.845 -1.978
H -0.168 -3.544 1.824
C -0.172 1.416 0.941
C 0.372 0.015 1.141
H -2.246 3.133 1.301
C -0.519 -0.832 0.195
O 0.157 -2.703 1.481
C 1.655 -2.381 -1.445
N -1.605 1.178 0.957
H 0.064 2.027 2.980
C -2.400 2.328 0.585
H 0.125 -0.263 2.169
H 2.503 -1.917 -0.941
O 2.387 0.898 2.061
H -0.857 -2.326 -3.500
H -1.842 0.455 -1.011
H 2.238 0.343 0.076
C 0.405 2.339 1.991
H 2.303 -0.961 1.283
C 1.925 2.229 1.899
H -1.485 -3.022 -2.002
H -2.078 -1.464 -2.564
O -1.949 -2.708 0.732
C -0.886 -2.145 0.818
H 2.261 2.616 0.928
H -2.149 2.700 -0.422
C 1.885 0.019 1.064
H 0.143 1.789 -0.055
H 0.110 3.378 1.834
C -1.190 -2.092 -2.487
H -0.168 1.021 -2.545
SMILES: CN1C[C@@](C(=O)O)([Si](C)(C)C)[C@H]2COCC[C@@H]21